Ladder of single atoms of C and O, C5O12, calculated

Start (Å):
O (-0.02, -0.01, -0.04); O (-0.05, 1.31, 0.06); O (0.01, 2.64, 0.01); O (-0.02, 3.82, 0.08); O (-0.06, 5.24, -0.04); C (0.02, 6.51, 0.01); C (0.01, 7.76, 0.02); C (2.67, -0.02, -0.03); O (2.67, 1.28, 0.05); O (2.69, 2.62, -0.07); O (2.62, 3.85, 0.08); C (2.64, 5.23, -0.03); O (2.66, 6.42, -0.07); O (2.74, 7.79, 0.13); O (1.29, 1.37, -0.00); C (1.34, 4.10, 0.05); O (1.39, 6.63, -0.00)

Relaxed: C2O5, O3, 3 CO and O
Energy released: 1389 kcal/mol, ±2%

Heated to 2200 K, 1.5 ps at each temperature: C2O4, O2, 3 CO and 3 O


Pair of linked rings of single atoms of F and Li, Li12F12

Start (Å):
F 3.55 0.09 0.03
Li 2.86 1.70 -0.06
F 1.58 2.83 -0.01
Li 0.09 3.44 -0.03
F -1.78 3.09 -0.00
Li -2.78 1.68 -0.04
F -3.19 -0.00 0.02
Li -2.86 -1.60 0.07
F -1.85 -3.05 0.09
Li -0.04 -3.40 -0.03
F 1.58 -2.86 0.04
Li 2.76 -1.73 0.05
F 7.10 -0.08 -0.04
Li 6.45 0.07 1.65
F 5.09 0.01 2.91
Li 3.42 0.02 3.32
F 1.67 0.09 3.00
Li 0.57 0.04 1.62
F 0.28 -0.03 0.07
Li 0.64 -0.04 -1.65
F 1.84 -0.03 -2.99
Li 3.61 0.03 -3.31
F 5.14 -0.10 -2.83
Li 6.39 -0.01 -1.63

Relaxed: Li12F12
Energy released: 3.2 eV, ±2%

Relaxed positions (Å):
F (4.15, -0.01, 0.03); Li (2.71, 1.14, -0.12); F (1.60, 2.49, 0.24); Li (0.23, 3.46, 0.59); F (-0.94, 2.38, 1.21); Li (-2.07, 1.13, 0.53); F (-3.29, 0.04, -0.01); Li (-2.08, -1.07, -0.56); F (-0.97, -2.33, -1.22); Li (0.20, -3.42, -0.59); F (1.56, -2.47, -0.23); Li (2.69, -1.14, 0.15); F (6.84, -0.01, 0.05); Li (5.66, -0.01, 1.31); F (4.81, 0.02, 2.84); Li (3.17, 0.15, 2.65); F (1.91, 0.07, 1.43); Li (0.45, 1.09, 0.94); F (-0.64, 0.03, -0.02); Li (0.45, -1.06, -0.95); F (1.94, -0.06, -1.41); Li (3.21, -0.16, -2.62); F (4.86, -0.06, -2.77); Li (5.68, -0.03, -1.22)

Heated to 2200 K, 1.5 ps at each temperature: Li10F10 and Li2F2